A distorted molecule, calculated positions (Å) and forces (eV/Å, ±0.009). Atoms in the order of the SMILES, hydrogens last

c1ccc(CSSC[C@@H]2CO2)cc1:

Energy above the relaxed shape: 4.75 eV

25
positions, forces
C 0.03 -0.68 2.79 6.15 -9.34 3.69
C -0.11 -1.86 2.03 -1.23 0.70 -1.73
C -1.00 -1.72 0.85 8.12 -15.25 4.52
C -1.63 -0.72 0.67 -7.81 12.20 -4.68
C -2.49 -0.67 -0.64 3.20 8.27 3.63
S -1.61 0.51 -1.87 -1.61 -1.39 0.69
S -0.14 -0.73 -2.33 2.36 0.53 0.39
C 1.18 0.00 -1.17 0.43 -0.12 -1.86
C 1.63 1.36 -1.53 -2.14 4.77 1.49
C 2.70 1.65 -2.48 -2.10 3.77 3.29
O 2.91 1.84 -0.89 -1.58 -1.36 -3.19
C -1.42 0.48 1.42 -0.63 -0.04 -0.60
C -0.52 0.42 2.47 -4.04 6.71 -1.35
H 0.76 -0.88 3.73 -1.84 1.17 -2.03
H 0.38 -2.86 2.20 -0.43 1.40 0.18
H -1.22 -2.75 0.34 0.57 2.34 0.54
H -2.87 -1.47 -0.98 -1.74 -6.29 -2.91
H -3.32 -0.04 -0.47 -1.15 0.72 0.53
H 2.13 -0.47 -1.35 0.27 -1.61 0.22
H 0.86 -0.06 -0.17 -0.37 -0.22 1.02
H 0.73 2.27 -1.31 2.63 -2.64 -1.00
H 2.66 2.66 -2.98 0.39 -1.54 0.39
H 3.21 0.84 -2.82 1.72 -1.91 -1.22
H -1.98 1.41 1.20 0.54 -0.86 0.05
H -0.44 1.31 3.08 0.27 -0.01 -0.04